# Computed geometry of CC(C)(CC#N)c1cncc(S(N)(=O)=O)c1, C10H13N3O2S (isolated molecules, Å, at the energy minimum)

29
CC(C)(CC#N)c1cncc(S(N)(=O)=O)c1 C10H13N3O2S
C 1.78 2.40 -0.43
H 0.26 3.02 1.68
H -1.54 0.27 0.25
C 2.01 0.92 1.55
C 0.54 0.23 -0.35
H 2.38 1.77 2.12
C -0.77 -0.22 -0.33
H -3.00 -4.00 -0.32
O -3.00 -2.57 -2.34
S -2.77 -1.92 -1.09
H 2.12 3.26 0.15
O -3.59 -0.86 -0.61
C 1.37 -0.02 2.47
C 1.44 -0.50 -1.15
C -0.15 -1.96 -1.87
N 0.83 -0.75 3.19
N 1.12 -1.55 -1.89
C -0.13 2.16 1.14
H 1.13 2.77 -1.23
C -1.11 -1.33 -1.09
C 1.03 1.42 0.46
H 2.48 -0.21 -1.19
H 2.86 0.42 1.09
H -0.84 2.52 0.40
H 2.65 1.95 -0.90
N -2.75 -3.10 0.06
H -0.66 1.52 1.85
H -0.41 -2.81 -2.49
H -3.26 -2.84 0.89

Rotational constants (GHz): 0.829, 0.301, 0.280